Calculated conformers (isolated molecules, atoms numbered as in the SMILES, hydrogens last, from a machine-learned potential, ±0.1 kcal/mol):

NCc1cc2scc(S[C@H](N)C3(NN)CC3)c2c(Cl)n1:

| conformer | shape | energy above the lowest (kcal/mol) |
| --- | --- | --- |
| 1 | H21-N1-C2-C3 76°; N1-C2-C3-C4 14°; C7-C8-S9-C10 -9°; C8-S9-C10-N11 -156°; S9-C10-N11-H28 55° | 0.00 |
| 2 | H21-N1-C2-C3 -55°; N1-C2-C3-C4 -125°; C7-C8-S9-C10 -73°; C8-S9-C10-N11 63°; S9-C10-N11-H28 57° | 1.60 |
| 3 | H21-N1-C2-C3 166°; N1-C2-C3-C4 -14°; C7-C8-S9-C10 -91°; C8-S9-C10-N11 -50°; S9-C10-N11-H28 67° | 1.87 |
| 4 | H21-N1-C2-C3 60°; N1-C2-C3-C4 -123°; C7-C8-S9-C10 -69°; C8-S9-C10-N11 70°; S9-C10-N11-H28 173° | 2.53 |
| 5 | H21-N1-C2-C3 61°; N1-C2-C3-C4 -125°; C7-C8-S9-C10 -109°; C8-S9-C10-N11 -173°; S9-C10-N11-H28 49° | 2.65 |

O=C(C[C@H]1CCCC[C@H]1Cl)[C@H]1CCCO1:

| conformer | shape | energy above the lowest (kcal/mol) |
| --- | --- | --- |
| 1 | O1-C2-C3-C4 -18°; C2-C3-C4-C5 173°; O1-C2-C11-C12 89°; C3 on C4 equatorial; Cl10 on C9 axial | 0.00 |
| 2 | O1-C2-C3-C4 -11°; C2-C3-C4-C5 171°; O1-C2-C11-C12 38°; C3 on C4 equatorial; Cl10 on C9 axial | 1.17 |
| 3 | O1-C2-C3-C4 8°; C2-C3-C4-C5 74°; O1-C2-C11-C12 40°; C3 on C4 equatorial; Cl10 on C9 axial | 2.30 |
| 4 | O1-C2-C3-C4 -31°; C2-C3-C4-C5 178°; O1-C2-C11-C12 -102°; C3 on C4 equatorial; Cl10 on C9 axial | 2.87 |
| 5 | O1-C2-C3-C4 -35°; C2-C3-C4-C5 177°; O1-C2-C11-C12 -109°; C3 on C4 equatorial; Cl10 on C9 axial | 3.10 |

O=C(C[C@H]1CCCC[C@H]1Cl)[C@@H]1CCCO1:

| conformer | shape | energy above the lowest (kcal/mol) |
| --- | --- | --- |
| 1 | O1-C2-C3-C4 2°; C2-C3-C4-C5 165°; O1-C2-C11-C12 -80°; C3 on C4 equatorial; Cl10 on C9 axial | 0.00 |
| 2 | O1-C2-C3-C4 -10°; C2-C3-C4-C5 170°; O1-C2-C11-C12 -35°; C3 on C4 equatorial; Cl10 on C9 axial | 0.06 |
| 3 | O1-C2-C3-C4 -16°; C2-C3-C4-C5 172°; O1-C2-C11-C12 98°; C3 on C4 equatorial; Cl10 on C9 axial | 0.19 |
| 4 | O1-C2-C3-C4 4°; C2-C3-C4-C5 74°; O1-C2-C11-C12 -61°; C3 on C4 equatorial; Cl10 on C9 axial | 0.20 |
| 5 | O1-C2-C3-C4 6°; C2-C3-C4-C5 72°; O1-C2-C11-C12 -64°; C3 on C4 axial; Cl10 on C9 equatorial | 1.70 |